Geometry and vibrations, computed (gas phase, Å, at the energy minimum)

CCc1cncc(C#N)c1OC(F)(F)F, C9H7F3N2O

Harmonic vibrations (cm^-1): 32, 56, 66, 98, 115, 134, 157, 208, 239, 273, 317, 334, 390, 434, 456, 500, 535, 550, 579, 594, 612, 644, 679, 702, 791, 798, 854, 926, 926, 948, 978, 1018, 1091, 1097, 1184, 1215, 1232, 1246, 1250, 1292, 1300, 1314, 1325, 1368, 1417, 1444, 1497, 1508, 1513, 1518, 1605, 1640, 2289, 3045, 3067, 3116, 3130, 3136, 3168, 3194
Zero-point energy: 4.162 eV
Entropy at 298.15 K (vibrations below 60 cm^-1 counted as 60): 484.1 J/(mol K)
Rotational constants (GHz): 0.730, 0.621, 0.397

22
CCc1cncc(C#N)c1OC(F)(F)F
H 1.9639 -1.0718 1.3507
C 0.4721 2.0167 -0.4649
F -2.6294 -1.6831 -0.3388
C -0.2747 -0.2224 -0.4873
C -0.5577 -0.0675 -1.8438
N -1.4011 -2.0037 -3.3383
N 0.1803 2.2108 -1.7512
H 0.8386 1.6835 2.0848
C -0.3154 1.1795 -2.4252
H -0.0271 0.1698 2.2464
F -1.6559 -2.9427 1.1115
C -1.0356 -1.1473 -2.6509
C 0.7313 0.6846 1.6616
F -2.0559 -0.8742 1.5553
C 0.2800 0.8242 0.2366
H 2.8379 0.4530 1.1999
C -1.6949 -1.7325 0.6005
H 2.3777 -0.1473 2.7947
H 0.8917 2.8671 0.0595
H -0.5306 1.3285 -3.4743
O -0.4547 -1.4589 0.1160
C 2.0593 -0.0664 1.7572

NCCC[C@@H](CN)CC(N)=O, C7H17N3O

Harmonic vibrations (cm^-1): 34, 37, 85, 100, 121, 159, 196, 217, 224, 246, 264, 311, 341, 384, 406, 469, 474, 515, 556, 631, 645, 750, 832, 845, 869, 895, 899, 923, 967, 1008, 1019, 1062, 1092, 1096, 1113, 1130, 1140, 1169, 1190, 1238, 1243, 1283, 1308, 1323, 1346, 1358, 1369, 1392, 1406, 1428, 1432, 1433, 1473, 1486, 1499, 1519, 1521, 1629, 1658, 1684, 1753, 2963, 3003, 3014, 3026, 3035, 3042, 3059, 3067, 3074, 3080, 3086, 3483, 3500, 3577, 3586, 3608, 3748
Zero-point energy: 6.890 eV
Entropy at 298.15 K (vibrations below 60 cm^-1 counted as 60): 474.7 J/(mol K)
Rotational constants (GHz): 1.057, 0.850, 0.555

28
NCCC[C@@H](CN)CC(N)=O
H -1.8660 -1.4525 0.4964
N -2.7342 -1.0504 0.1581
H 1.5390 -2.5541 3.1849
N 1.7579 -1.7113 2.6863
H -2.6277 1.6663 0.3208
H 1.7199 1.9998 -0.7046
C -2.4702 -0.0778 -0.8983
C 1.1947 1.2032 -1.2383
H 0.1400 -0.5888 -0.7624
H -3.4182 0.1661 -1.3792
H 1.7059 -0.1959 -2.6335
O 0.1107 -2.1188 1.2081
C 1.0620 -1.4377 1.5520
H -1.6800 1.8984 -1.1392
N 2.1788 0.4733 -2.0391
C 0.5337 0.2777 -0.2246
H -0.8886 0.3752 1.3804
C 1.5644 -0.2482 0.7626
H 0.4195 1.6824 -1.8447
C -0.6153 0.9716 0.5080
H -3.2783 -1.8189 -0.2090
H 2.5958 -1.2122 2.9132
H -1.8115 -0.4646 -1.6871
H -0.2552 1.9316 0.8924
H 1.8694 0.5436 1.4532
H 2.6731 1.1047 -2.6545
C -1.8779 1.2014 -0.3214
H 2.4582 -0.5642 0.2193

O=CNC(=S)NOC(F)(F)F, C3H3F3N2O2S

Harmonic vibrations (cm^-1): 49, 62, 79, 105, 195, 218, 262, 329, 350, 414, 451, 538, 608, 618, 644, 659, 682, 718, 764, 882, 913, 1030, 1097, 1165, 1216, 1234, 1258, 1321, 1363, 1430, 1523, 1548, 1759, 3047, 3446, 3614
Zero-point energy: 2.206 eV
Entropy at 298.15 K (vibrations below 60 cm^-1 counted as 60): 428.0 J/(mol K)
Rotational constants (GHz): 1.437, 0.655, 0.493

14
O=CNC(=S)NOC(F)(F)F
F 3.1618 1.6813 -0.8567
H -0.4531 0.1104 -1.0854
O 1.1023 1.2419 -0.4522
H -1.9242 -0.7592 1.9029
C -2.3256 -1.0208 -0.0868
O -2.0646 -0.8333 -1.2564
H -3.2215 -1.5603 0.2390
F 2.7340 -0.1416 0.2105
N 0.1529 0.2441 -0.2787
F 2.2867 -0.0026 -1.8779
N -1.5688 -0.6004 0.9736
S 0.1973 0.7965 2.3439
C -0.3986 0.1658 0.9620
C 2.3213 0.6782 -0.7375

C#C[C@@H](C=C)OC/C=C/C(C)C, C11H16O

Harmonic vibrations (cm^-1): 26, 31, 56, 80, 109, 126, 152, 193, 217, 225, 230, 260, 270, 344, 372, 400, 450, 484, 519, 555, 624, 646, 675, 689, 831, 859, 899, 932, 952, 957, 974, 990, 996, 1008, 1018, 1036, 1109, 1134, 1137, 1144, 1192, 1209, 1258, 1292, 1316, 1324, 1329, 1348, 1369, 1377, 1400, 1419, 1428, 1451, 1494, 1497, 1509, 1516, 1517, 1698, 1729, 2170, 2961, 2974, 3028, 3030, 3037, 3046, 3100, 3105, 3115, 3116, 3120, 3152, 3155, 3180, 3250, 3460
Zero-point energy: 6.533 eV
Entropy at 298.15 K (vibrations below 60 cm^-1 counted as 60): 501.3 J/(mol K)
Rotational constants (GHz): 2.069, 0.308, 0.297

28
C#C[C@@H](C=C)OC/C=C/C(C)C
H 1.7721 1.2404 -0.0227
C 0.0622 -0.9916 1.4724
H 1.2145 -1.3868 3.9315
C -0.3427 2.8381 -2.8360
H -2.2791 -2.6127 3.3939
H -0.0964 -2.3507 4.6248
H -0.2255 1.0826 1.5982
C 1.0570 0.8067 -3.1327
C -1.7845 -2.3211 2.4674
C 0.1894 0.2579 1.0282
H 1.5215 2.4266 -1.9051
H -1.4358 -3.2298 1.9734
C 0.8954 0.6137 -0.2336
H 0.4742 -1.8053 0.8786
H 0.8028 -2.9541 3.2329
H 1.7308 -0.8626 -4.5109
O -0.0021 1.3474 -1.0578
H 1.2390 -0.2869 -0.7500
H -0.9898 -0.4801 3.2289
C -0.6881 2.8621 -4.1191
C 1.4177 -0.0803 -3.8647
H -2.5179 -1.8450 1.8184
C 0.6245 1.8712 -2.2153
C 0.3885 -2.0557 3.6941
C -0.6102 -1.3871 2.7514
H -0.2892 2.1439 -4.8215
H -0.7501 3.5546 -2.1340
H -1.3783 3.6047 -4.4907